# Effects of one substituent, calculated (isolated molecules, 298.15 K, ±0.5 kcal/mol)

## Bond dissociation enthalpy

| substituent | molecule | product | bond dissociation enthalpy (kcal/mol) |
| --- | --- | --- | --- |
| chloro | O=C(O)c1cccc(C(=O)OCCl)c1 | O=C(O)c1[c]ccc(C(=O)OCCl)c1 + [H] | 112.8 |
| methylthio | CSCOC(=O)c1cccc(C(=O)O)c1 | CSCOC(=O)c1cc[c]c(C(=O)O)c1 + [H] | 114.5 |
| ethyl | CCCOC(=O)c1cccc(C(=O)O)c1 | CCCOC(=O)c1cc[c]c(C(=O)O)c1 + [H] | 114.0 |
| cyano | N#CCOC(=O)c1cccc(C(=O)O)c1 | N#CCOC(=O)c1cc[c]c(C(=O)O)c1 + [H] | 114.4 |
| mercapto | O=C(O)c1cccc(C(=O)OCS)c1 | O=C(O)c1[c]ccc(C(=O)OCS)c1 + [H] | 114.2 |
| tert-butyl | CC(C)(C)COC(=O)c1cccc(C(=O)O)c1 | CC(C)(C)COC(=O)c1cc[c]c(C(=O)O)c1 + [H] | 114.0 |
| aminomethyl | NCCOC(=O)c1cccc(C(=O)O)c1 | NCCOC(=O)c1cc[c]c(C(=O)O)c1 + [H] | 114.0 |
| acetoxy | CC(=O)OCOC(=O)c1cccc(C(=O)O)c1 | CC(=O)OCOC(=O)c1cc[c]c(C(=O)O)c1 + [H] | 114.4 |
| methylsulfonyl | CS(=O)(=O)COC(=O)c1cccc(C(=O)O)c1 | CS(=O)(=O)COC(=O)c1cc[c]c(C(=O)O)c1 + [H] | 114.4 |
| isopropyl | CC(C)COC(=O)c1cccc(C(=O)O)c1 | CC(C)COC(=O)c1cc[c]c(C(=O)O)c1 + [H] | 113.9 |
| acetyl | CC(=O)COC(=O)c1cccc(C(=O)O)c1 | CC(=O)COC(=O)c1cc[c]c(C(=O)O)c1 + [H] | 114.1 |
| amino | NCOC(=O)c1cccc(C(=O)O)c1 | NCOC(=O)c1cc[c]c(C(=O)O)c1 + [H] | 114.0 |

## Proton affinity

| substituent | molecule | product | proton affinity (kcal/mol) |
| --- | --- | --- | --- |
| vinyl | C=CCC(CN)C(=C)C | C=CCC(C[NH3+])C(=C)C | 225.5 |
| acetamido | C=C(C)C(CN)CNC(C)=O | C=C(C)C(C[NH3+])CNC(C)=O | 238.1 |
| H | C=C(C)C(C)CN | C=C(C)C(C)C[NH3+] | 224.0 |
| phenoxy | C=C(C)C(CN)COc1ccccc1 | C=C(C)C(C[NH3+])COc1ccccc1 | 231.0 |
| propargyl | C#CCCC(CN)C(=C)C | C#CCCC(C[NH3+])C(=C)C | 228.3 |
| methoxycarbonyl | C=C(C)C(CN)CC(=O)OC | C=C(C)C(C[NH3+])CC(=O)OC | 234.3 |
| methylsulfonyl | C=C(C)C(CN)CS(C)(=O)=O | C=C(C)C(C[NH3+])CS(C)(=O)=O | 230.8 |
| 4-methylphenyl | C=C(C)C(CN)Cc1ccc(C)cc1 | C=C(C)C(C[NH3+])Cc1ccc(C)cc1 | 229.3 |